Proton affinities, calculated (isolated molecules, 298.15 K, ±2 kJ/mol):

**CC(=O)CNC(=O)C(N)S(C)(=O)=O**

ion formed: atom, proton affinity (kJ/mol)
CC(=O)CNC(=O)C([NH3+])S(C)(=O)=O: N, 891.6
CC(=O)CNC(=[OH+])C(N)S(C)(=O)=O: O, 888.0

**[O-][O+]=Cc1ccco1**

[O-][OH+2]=Cc1ccco1: O, 678.2

**CN(CC(C)(C)C)[N+](=O)[O-]**

C[NH+](CC(C)(C)C)[N+](=O)[O-]: N, 829.3

**OC1C=CC(c2ccncc2)C=C1**

OC1C=CC(c2cc[nH+]cc2)C=C1: N, 956.5